Calculated bond lengths and angles of CS(=O)(=O)C/C(O)=C\C(=O)O (isolated molecules, atoms numbered as in the SMILES, hydrogens last)

bond: length (Å)
- C1-S2: 1.761
- S2=O3: 1.445
- S2=O4: 1.429
- S2-C5: 1.778
- C5-C6: 1.498
- C6-O7: 1.344
- C6=C8: 1.346
- C8-C9: 1.461
- C9=O10: 1.213
- C9-O11: 1.348

angle: value (degrees)
- C1-S2-O3: 108.5
- C1-S2-O4: 109.0
- C1-S2-C5: 103.7
- O3-S2-O4: 119.5
- O3-S2-C5: 106.4
- O4-S2-C5: 108.5
- S2-C5-C6: 112.4
- C5-C6-O7: 116.2
- C5-C6-C8: 125.0
- O7-C6-C8: 118.7
- C6-C8-C9: 124.4
- C8-C9-O10: 127.9
- C8-C9-O11: 110.6
- O10-C9-O11: 121.4